## Calculated bond dissociation enthalpies of CC1CC(=O)OC1=O (gas phase, 298.15 K, ±1.9 kJ/mol)

bond: radicals formed; bond dissociation enthalpy (kJ/mol)
- C-C: methyl radical ([CH3]) + O=C1[CH]CC(=O)O1; 353
- C-H: [CH2]C1CC(=O)OC1=O + hydrogen atom ([H]); 429
- C-H: C[C]1CC(=O)OC1=O + hydrogen atom ([H]); 375
- C-H: CC1[CH]C(=O)OC1=O + hydrogen atom ([H]); 397